Computed bond dissociation enthalpy by substituent (isolated molecules, 298.15 K, from a machine-learned potential, ±0.5 kcal/mol)

substituent: molecule; product; bond dissociation enthalpy (kcal/mol)
- mercapto: O=C(COP(=O)(O)O)NCS; O=[C]COP(=O)(O)O + [NH]CS; 100.2
- hydroxymethyl: O=C(COP(=O)(O)O)NCCO; O=[C]COP(=O)(O)O + [NH]CCO; 100.5
- H: CNC(=O)COP(=O)(O)O; C[NH] + O=[C]COP(=O)(O)O; 101.2
- acetoxy: CC(=O)OCNC(=O)COP(=O)(O)O; CC(=O)OC[NH] + O=[C]COP(=O)(O)O; 102.8
- carboxy: O=C(O)CNC(=O)COP(=O)(O)O; [NH]CC(=O)O + O=[C]COP(=O)(O)O; 103.4
- benzyl: O=C(COP(=O)(O)O)NCCc1ccccc1; O=[C]COP(=O)(O)O + [NH]CCc1ccccc1; 104.5
- acetamido: CC(=O)NCNC(=O)COP(=O)(O)O; CC(=O)NC[NH] + O=[C]COP(=O)(O)O; 107.4

- methoxy: COCC(N)(C#N)c1ccc(N)cc1; CO[CH]C(N)(C#N)c1ccc(N)cc1 + [H]; 97.1
- cyclopropyl: N#CC(N)(CC1CC1)c1ccc(N)cc1; N#CC(N)([CH]C1CC1)c1ccc(N)cc1 + [H]; 98.2
- methoxycarbonyl: COC(=O)CC(N)(C#N)c1ccc(N)cc1; COC(=O)[CH]C(N)(C#N)c1ccc(N)cc1 + [H]; 98.3
- methyl: CCC(N)(C#N)c1ccc(N)cc1; C[CH]C(N)(C#N)c1ccc(N)cc1 + [H]; 100.1
- methylsulfonyl: CS(=O)(=O)CC(N)(C#N)c1ccc(N)cc1; CS(=O)(=O)[CH]C(N)(C#N)c1ccc(N)cc1 + [H]; 103.0
- H: CC(N)(C#N)c1ccc(N)cc1; [CH2]C(N)(C#N)c1ccc(N)cc1 + [H]; 103.4

- 4-aminophenyl: C=C(C)CPc1ccc(N)cc1; C=C(C)C[P]c1ccc(N)cc1 + [H]; 77.3
- hydroxy: C=C(C)CPO; C=C(C)C[P]O + [H]; 77.4
- 2-oxopropyl: C=C(C)CPCC(C)=O; C=C(C)C[P]CC(C)=O + [H]; 80.5
- nitro: C=C(C)CP[N+](=O)[O-]; C=C(C)C[P][N+](=O)[O-] + [H]; 80.8
- allyl: C=CCPCC(=C)C; C=CC[P]CC(=C)C + [H]; 81.0
- propargyl: C#CCPCC(=C)C; C#CC[P]CC(=C)C + [H]; 81.1
- dihydroxyboryl: C=C(C)CPB(O)O; C=C(C)C[P]B(O)O + [H]; 81.5
- H: C=C(C)CP; C=C(C)C[PH] + [H]; 81.5